**Calculated reaction thermochemistry (gas phase, 298.15 K, from a machine-learned potential, ±0.6 kcal/mol)**

| reaction | reaction enthalpy (kcal/mol) |
| --- | --- |
| CC(=CCO)c1ccco1 + Br ⇌ CC(c1ccco1)C(Br)CO | -15.5 |
| CC(=CCO)c1ccco1 + Cl ⇌ CC(c1ccco1)C(Cl)CO | -13.8 |